Molecules relaxed and distorted, calculated positions (Å). Atoms in the order of the SMILES, hydrogens last

C[C@H](CS)OC(=O)CC#N:

Relaxed:
19
positions
C 0.60 0.63 -2.07
C 0.86 0.46 -0.59
C 2.00 -0.49 -0.30
S 2.38 -0.67 1.46
O -0.30 -0.13 0.04
C -1.26 0.70 0.43
O -1.29 1.89 0.22
C -2.36 -0.04 1.16
C -1.86 -1.14 1.98
N -1.45 -2.00 2.63
H -0.24 1.30 -2.23
H 1.48 1.06 -2.55
H 0.39 -0.33 -2.53
H 1.04 1.42 -0.11
H 1.80 -1.47 -0.74
H 2.91 -0.10 -0.76
H 1.26 -1.32 1.79
H -2.90 0.68 1.77
H -3.06 -0.44 0.42

2.88 eV higher:
19
positions
C 0.55 0.61 -2.08
C 0.82 0.46 -0.71
C 1.97 -0.45 -0.23
S 2.48 -0.70 1.43
O -0.23 -0.14 0.14
C -1.11 0.63 0.44
O -1.33 1.87 0.15
C -2.33 -0.11 1.21
C -1.77 -1.06 1.97
N -1.29 -1.92 2.56
H -0.35 1.40 -2.27
H 1.39 1.17 -2.51
H 0.43 -0.30 -2.48
H 1.04 1.29 -0.10
H 1.89 -1.38 -0.69
H 2.85 -0.09 -0.73
H 1.24 -1.36 1.93
H -2.88 0.72 1.65
H -3.02 -0.37 0.43

C[S@](=O)[C@](O)(C#N)CCN:

Relaxed:
20
positions
C -2.05 -2.00 -1.03
S -0.46 -1.39 -1.58
O 0.56 -2.38 -1.17
C -0.35 0.00 -0.32
O -0.69 -0.48 0.93
C -1.31 1.03 -0.77
N -2.07 1.82 -1.15
C 1.08 0.51 -0.42
C 1.41 1.55 0.65
N 1.38 0.92 1.97
H -1.97 -2.27 0.02
H -2.81 -1.23 -1.18
H -2.27 -2.87 -1.65
H -0.04 -0.11 1.57
H 1.24 0.93 -1.41
H 1.74 -0.35 -0.31
H 0.65 2.34 0.64
H 2.37 2.02 0.42
H 2.21 0.34 2.10
H 1.38 1.61 2.71

4.94 eV higher:
20
positions
C -2.04 -1.93 -1.17
S -0.36 -1.41 -1.68
O 0.56 -2.39 -1.19
C -0.41 -0.01 -0.29
O -0.62 -0.58 0.99
C -1.35 1.11 -0.79
N -1.99 1.79 -1.19
C 1.19 0.54 -0.29
C 1.33 1.53 0.69
N 1.55 0.97 1.89
H -2.04 -2.31 0.09
H -2.78 -1.24 -1.22
H -2.37 -2.81 -1.63
H -0.18 -0.01 1.63
H 1.32 0.88 -1.44
H 1.73 -0.40 -0.32
H 0.58 2.37 0.73
H 2.32 2.08 0.59
H 2.24 0.45 2.22
H 1.40 1.62 2.74

C/C(=C\[Si](C)(C)C)c1ccccc1:

Relaxed:
31
positions
C 0.07 0.07 1.90
C 0.30 0.37 0.44
C -0.29 -0.35 -0.54
Si -1.50 -1.76 -0.39
C -1.85 -2.36 -2.13
C -0.77 -3.18 0.59
C -3.10 -1.21 0.39
C 1.24 1.48 0.14
C 1.10 2.24 -1.02
C 1.99 3.27 -1.31
C 3.03 3.56 -0.44
C 3.18 2.82 0.72
C 2.28 1.79 1.01
H 0.95 -0.39 2.35
H -0.14 0.99 2.45
H -0.77 -0.60 2.04
H -0.01 -0.08 -1.55
H -2.57 -3.17 -2.12
H -0.94 -2.72 -2.61
H -2.25 -1.55 -2.74
H -0.58 -2.91 1.63
H -1.45 -4.04 0.59
H 0.18 -3.50 0.16
H -3.56 -0.41 -0.19
H -2.97 -0.84 1.41
H -3.81 -2.04 0.43
H 0.27 2.05 -1.69
H 1.85 3.85 -2.21
H 3.72 4.36 -0.67
H 3.98 3.03 1.41
H 2.41 1.23 1.93

1.52 eV higher:
31
positions
C 0.02 0.07 1.93
C 0.35 0.41 0.39
C -0.28 -0.39 -0.55
Si -1.50 -1.83 -0.47
C -1.85 -2.36 -2.18
C -0.73 -3.23 0.57
C -3.09 -1.24 0.41
C 1.25 1.47 0.15
C 1.05 2.28 -1.00
C 2.02 3.20 -1.33
C 3.03 3.50 -0.47
C 3.13 2.84 0.69
C 2.28 1.80 1.02
H 0.93 -0.40 2.37
H -0.20 0.99 2.42
H -0.73 -0.67 2.10
H -0.04 -0.06 -1.53
H -2.58 -3.15 -2.17
H -0.88 -2.76 -2.73
H -2.26 -1.59 -2.65
H -0.57 -2.92 1.60
H -1.46 -4.00 0.73
H 0.20 -3.56 0.20
H -3.53 -0.45 -0.15
H -2.99 -0.87 1.45
H -3.78 -2.02 0.46
H 0.23 2.02 -1.74
H 1.91 3.93 -2.21
H 3.69 4.35 -0.65
H 4.00 3.09 1.30
H 2.38 1.19 1.90

CC(=O)NCNC(=O)CC(F)(F)F:

0.50 eV higher:
22
positions
C -2.09 0.67 2.29
C -1.95 0.25 0.84
O -2.21 -0.83 0.46
N -1.44 1.16 0.00
C -1.13 0.81 -1.37
N 0.04 -0.07 -1.41
C 1.26 0.42 -1.13
O 1.47 1.59 -1.03
C 2.36 -0.62 -1.01
C 2.16 -1.56 0.16
F 1.13 -2.41 -0.05
F 3.19 -2.33 0.37
F 1.87 -0.91 1.31
H -1.87 1.75 2.43
H -1.42 0.07 2.89
H -3.11 0.45 2.58
H -0.94 2.02 0.38
H -0.90 1.74 -1.96
H -1.91 0.33 -1.78
H -0.18 -1.07 -1.23
H 2.41 -1.26 -1.90
H 3.27 -0.10 -0.84

Relaxed:
22
positions
C -2.09 0.68 2.28
C -1.94 0.27 0.84
O -2.23 -0.85 0.44
N -1.45 1.21 -0.01
C -1.11 0.82 -1.36
N 0.01 -0.09 -1.42
C 1.25 0.39 -1.13
O 1.48 1.58 -1.01
C 2.36 -0.64 -1.00
C 2.15 -1.58 0.16
F 1.13 -2.43 -0.06
F 3.24 -2.32 0.38
F 1.87 -0.93 1.29
H -1.87 1.73 2.45
H -1.42 0.07 2.88
H -3.11 0.46 2.59
H -0.97 2.02 0.37
H -0.87 1.71 -1.93
H -1.97 0.31 -1.79
H -0.18 -1.06 -1.25
H 2.44 -1.24 -1.90
H 3.28 -0.10 -0.83

CCN1CCN([N+](=O)[O-])CC1:

Relaxed:
24
positions
C -0.75 -0.78 -2.99
C -1.14 0.18 -1.88
N -0.19 0.20 -0.78
C -0.51 1.28 0.14
C 0.53 1.40 1.23
N 0.62 0.12 1.92
N 1.41 0.14 3.06
O 1.85 -0.92 3.46
O 1.57 1.22 3.61
C 0.86 -1.03 1.05
C -0.19 -1.05 -0.04
H 0.26 -0.57 -3.34
H -1.44 -0.68 -3.83
H -0.79 -1.82 -2.67
H -1.18 1.19 -2.29
H -2.15 -0.06 -1.51
H -0.53 2.22 -0.42
H -1.50 1.14 0.59
H 1.50 1.67 0.80
H 0.24 2.16 1.95
H 1.86 -0.96 0.61
H 0.80 -1.93 1.65
H 0.04 -1.87 -0.71
H -1.18 -1.24 0.41

1.94 eV higher:
24
positions
C -0.75 -0.81 -3.05
C -1.12 0.19 -1.95
N -0.16 0.25 -0.75
C -0.50 1.30 0.11
C 0.55 1.33 1.20
N 0.63 0.17 1.98
N 1.39 0.17 3.04
O 1.89 -0.93 3.39
O 1.59 1.24 3.67
C 0.93 -1.06 1.05
C -0.20 -1.00 -0.08
H 0.29 -0.57 -3.34
H -1.43 -0.63 -3.91
H -0.74 -1.78 -2.69
H -1.15 1.11 -2.26
H -2.12 -0.14 -1.52
H -0.55 2.29 -0.49
H -1.40 1.17 0.58
H 1.42 1.64 0.82
H 0.24 2.17 1.98
H 1.85 -0.94 0.53
H 0.84 -1.93 1.71
H -0.01 -1.90 -0.73
H -1.25 -1.25 0.41

CC/C=N/C(=O)C[N+](=O)[O-]:

2.85 eV higher:
18
positions
C 2.16 -1.49 -0.33
C 2.16 -0.07 0.09
C 0.98 0.54 0.51
N -0.22 -0.13 0.60
C -1.35 0.53 0.97
O -1.42 0.96 2.14
C -2.67 0.51 0.24
N -2.12 0.65 -1.30
O -1.41 1.58 -1.64
O -2.47 -0.39 -1.93
H 3.02 -1.89 -0.62
H 1.63 -2.05 0.52
H 1.49 -1.62 -1.11
H 2.84 0.07 1.02
H 2.49 0.56 -0.74
H 0.93 1.63 0.75
H -3.16 1.25 0.31
H -3.03 -0.52 0.25

Relaxed:
18
positions
C 2.09 -1.49 -0.29
C 2.18 -0.02 0.11
C 0.88 0.56 0.55
N -0.19 -0.12 0.61
C -1.34 0.50 1.09
O -1.48 0.96 2.20
C -2.53 0.42 0.14
N -2.08 0.53 -1.27
O -1.49 1.56 -1.57
O -2.33 -0.39 -2.03
H 3.07 -1.85 -0.58
H 1.73 -2.09 0.53
H 1.41 -1.62 -1.13
H 2.89 0.13 0.92
H 2.55 0.59 -0.71
H 0.88 1.62 0.83
H -3.20 1.24 0.34
H -3.03 -0.54 0.25

C#C[C@H](CN(C)C)C(=O)O:

0.29 eV higher:
21
positions
C 1.49 -3.37 0.60
C 0.72 -2.43 0.67
C -0.07 -1.25 0.62
C 0.56 -0.11 -0.20
N -0.30 1.02 -0.43
C -1.30 0.81 -1.41
C 0.52 2.20 -0.74
C -0.40 -0.72 2.08
O -0.33 -1.48 3.04
O -0.88 0.49 2.17
H 2.10 -4.24 0.55
H -1.05 -1.48 0.18
H 0.87 -0.55 -1.20
H 1.47 0.21 0.27
H -1.98 1.70 -1.47
H -0.87 0.61 -2.39
H -1.91 -0.04 -1.17
H 1.22 2.42 0.07
H 1.05 2.09 -1.71
H -0.15 3.07 -0.84
H -0.84 0.91 1.25

Relaxed:
21
positions
C 1.47 -3.37 0.59
C 0.74 -2.41 0.64
C -0.09 -1.21 0.63
C 0.58 -0.12 -0.22
N -0.28 1.05 -0.39
C -1.30 0.81 -1.41
C 0.51 2.23 -0.74
C -0.41 -0.75 2.07
O -0.29 -1.46 3.03
O -0.88 0.50 2.15
H 2.09 -4.23 0.57
H -1.05 -1.47 0.19
H 0.88 -0.54 -1.18
H 1.49 0.20 0.29
H -1.95 1.68 -1.48
H -0.85 0.62 -2.39
H -1.92 -0.04 -1.13
H 1.22 2.43 0.05
H 1.05 2.09 -1.68
H -0.16 3.08 -0.85
H -0.83 0.92 1.25